Computed acidities (isolated molecules, 298.15 K, from a machine-learned potential, ±1.8 kJ/mol)

**N#CCP[N+](=O)[O-]**

| ion formed | atom | deprotonation enthalpy (kJ/mol) |
| --- | --- | --- |
| N#C[CH-]P[N+](=O)[O-] | C | 1372 |

**NC(=O)CP**

| ion formed | atom | deprotonation enthalpy (kJ/mol) |
| --- | --- | --- |
| [NH-]C(=O)CP | N | 1489 |
| NC(=O)[CH-]P | C | 1507 |